**Calculated bond lengths and angles (gas phase, atoms numbered as in the SMILES, hydrogens last)**

C1C[C@H]2CCOCC[C@@H]2N1:

bond,length (Å)
C1-C2,1.548
C2-C3,1.530
C3-C4,1.521
C4-C5,1.531
C5-O6,1.415
O6-C7,1.417
C7-C8,1.520
C8-C9,1.513
C9-N10,1.462
N10-C1,1.477
C9-C3,1.534

angle,value (degrees)
C2-C1-N10,107.2
C1-C2-C3,104.6
C2-C3-C4,114.3
C2-C3-C9,101.1
C4-C3-C9,113.3
C3-C4-C5,113.5
C4-C5-O6,114.9
C5-O6-C7,115.5
O6-C7-C8,110.9
C7-C8-C9,112.9
C8-C9-N10,112.3
C8-C9-C3,116.0
N10-C9-C3,105.4
C9-N10-C1,105.8

C1C[C@H]2CCS[C@H]2[C@H](Cc2nnn[nH]2)C1:

bond,length (Å)
C1-C2,1.524
C2-C3,1.528
C3-C4,1.526
C4-C5,1.525
C5-S6,1.831
S6-C7,1.828
C7-C8,1.531
C8-C9,1.537
C9-C10,1.487
C10:N11,1.316
N11:N12,1.362
N12:N13,1.288
N13:N14,1.345
C8-C15,1.527
C15-C1,1.523
C7-C3,1.533
N14:C10,1.344

angle,value (degrees)
C2-C1-C15,110.6
C1-C2-C3,113.3
C2-C3-C4,116.0
C2-C3-C7,112.6
C4-C3-C7,105.7
C3-C4-C5,106.1
C4-C5-S6,106.3
C5-S6-C7,94.3
S6-C7-C8,112.0
S6-C7-C3,104.7
C8-C7-C3,113.6
C7-C8-C9,111.8
C7-C8-C15,110.1
C9-C8-C15,112.7

C1C[C@H]2CCS[C@H]2[C@@H](Cc2nnn[nH]2)C1:

bond,length (Å)
C1-C2,1.523
C2-C3,1.526
C3-C4,1.526
C4-C5,1.530
C5-S6,1.826
S6-C7,1.837
C7-C8,1.529
C8-C9,1.535
C9-C10,1.487
C10:N11,1.316
N11:N12,1.361
N12:N13,1.289
N13:N14,1.344
C8-C15,1.524
C15-C1,1.523
C7-C3,1.530
N14:C10,1.343

angle,value (degrees)
C2-C1-C15,110.4
C1-C2-C3,111.7
C2-C3-C4,112.4
C2-C3-C7,112.4
C4-C3-C7,104.8
C3-C4-C5,107.6
C4-C5-S6,106.5
C5-S6-C7,94.0
S6-C7-C8,112.8
S6-C7-C3,104.9
C8-C7-C3,114.8
C7-C8-C9,112.5
C7-C8-C15,112.1
C9-C8-C15,110.4

C1C[C@H]2CCS[C@@H]2[C@H](Cc2nnn[nH]2)C1:

bond,length (Å)
C1-C2,1.529
C2-C3,1.520
C3-C4,1.519
C4-C5,1.528
C5-S6,1.832
S6-C7,1.826
C7-C8,1.530
C8-C9,1.545
C9-C10,1.486
C10:N11,1.316
N11:N12,1.361
N12:N13,1.288
N13:N14,1.344
C8-C15,1.538
C15-C1,1.528
C7-C3,1.525
N14:C10,1.341

angle,value (degrees)
C2-C1-C15,111.6
C1-C2-C3,109.5
C2-C3-C4,117.4
C2-C3-C7,109.7
C4-C3-C7,105.2
C3-C4-C5,106.0
C4-C5-S6,106.1
C5-S6-C7,93.7
S6-C7-C8,116.8
S6-C7-C3,105.2
C8-C7-C3,112.9
C7-C8-C9,114.2
C7-C8-C15,106.4
C9-C8-C15,111.6